Tautomeric equilibria, calculated (isolated molecules, 298.15 K, ±0.7 kcal/mol)

| tautomer A | tautomer B | ΔH (A to B) (kcal/mol) | ΔG (A to B) (kcal/mol) | B at equilibrium (%) |
| --- | --- | --- | --- | --- |
| NC(=O)c1ccc(-c2ccccc2)cc1 | N=C(O)c1ccc(-c2ccccc2)cc1 | 11.3 | 11.5 | <1 |